Electron affinities of radicals (calculated, gas phase, 298.15 K, from a machine-learned potential, ±2 kJ/mol)

radical	anion	electron affinity (kJ/mol)
FC1=C[N]c2cc(S)ccc21	Fc1c[n-]c2cc(S)ccc12	252
Fc1c[nH]c2cc([S])ccc12	Fc1c[nH]c2cc([S-])ccc12	224
COCC1=CN=C[N]1	COCc1cnc[n-]1	264